Computed conformers (gas phase, atoms numbered as in the SMILES, hydrogens last, ±0.4 kJ/mol)

C#C[C@]1(C(N)=O)[C@@H](NS(=O)(=O)C2CC2)[C@]1(Br)B(O)O[Si](C)(C)C:

| conformer | shape | ΔE (kJ/mol) |
| --- | --- | --- |
| 1 | C2-C3-C4-N5 12°; C3-C4-N5-H25 7°; C3-C7-N8-S9 -98°; C7-N8-S9-O10 -46°; N8-S9-C12-C13 -83°; hydrogen bond N8-H···O6 2.10 Å | 0.00 |
| 2 | C2-C3-C4-N5 27°; C3-C4-N5-H25 -178°; C3-C7-N8-S9 159°; C7-N8-S9-O10 0°; N8-S9-C12-C13 152°; hydrogen bond N8-H···O6 1.91 Å | 0.01 |
| 3 | C2-C3-C4-N5 2°; C3-C4-N5-H25 -171°; C3-C7-N8-S9 -93°; C7-N8-S9-O10 157°; N8-S9-C12-C13 -79°; hydrogen bond N8-H···O6 2.03 Å | 5.95 |
| 4 | C2-C3-C4-N5 -6°; C3-C4-N5-H25 -15°; C3-C7-N8-S9 -77°; C7-N8-S9-O10 -111°; N8-S9-C12-C13 86° | 15.15 |
| 5 | C2-C3-C4-N5 -69°; C3-C4-N5-H25 -179°; C3-C7-N8-S9 -104°; C7-N8-S9-O10 35°; N8-S9-C12-C13 35°; hydrogen bond N5-H···O10 2.06 Å | 41.48 |

C#C[C@]1(C(N)=O)[C@@H](NS(=O)(=O)C2CC2)[C@@]1(Br)B(O)O[Si](C)(C)C:

| conformer | shape | ΔE (kJ/mol) |
| --- | --- | --- |
| 1 | C2-C3-C4-N5 60°; C3-C4-N5-H25 -8°; C3-C7-N8-S9 137°; C7-N8-S9-O10 -151°; N8-S9-C12-C13 80°; hydrogen bond N8-H···O6 1.94 Å | 0.00 |
| 2 | C2-C3-C4-N5 -8°; C3-C4-N5-H25 0°; C3-C7-N8-S9 -112°; C7-N8-S9-O10 7°; N8-S9-C12-C13 -40°; hydrogen bond N8-H···O6 2.02 Å | 7.29 |
| 3 | C2-C3-C4-N5 58°; C3-C4-N5-H25 -174°; C3-C7-N8-S9 139°; C7-N8-S9-O10 -38°; N8-S9-C12-C13 -84°; hydrogen bond N8-H···O6 1.95 Å | 12.41 |